Computed positions (Å), relaxed molecules. Atoms in the order of the SMILES, hydrogens last

**C=CC[C@H](C=C)OC(=O)CCF**

25
C=CC[C@H](C=C)OC(=O)CCF
C -0.815 1.841 -2.116
C -1.544 0.936 -1.466
C -1.872 1.025 -0.008
C -1.270 -0.125 0.801
C -1.643 -0.033 2.245
C -0.790 0.085 3.259
O 0.160 -0.063 0.682
C 0.732 -0.885 -0.212
O 0.144 -1.717 -0.857
C 2.211 -0.633 -0.296
C 2.854 -1.514 -1.339
F 4.215 -1.241 -1.370
H -0.594 1.737 -3.168
H -0.427 2.716 -1.608
H -1.909 0.063 -1.995
H -2.955 0.994 0.136
H -1.508 1.966 0.405
H -1.603 -1.078 0.387
H -2.711 -0.060 2.434
H 0.277 0.117 3.095
H -1.150 0.151 4.275
H 2.369 0.419 -0.531
H 2.655 -0.812 0.683
H 2.727 -2.569 -1.105
H 2.448 -1.320 -2.330

**ClC[C@@H]1CC[C@H](c2ccc(Cl)cc2)CC1**

31
ClC[C@@H]1CC[C@H](c2ccc(Cl)cc2)CC1
Cl 3.096 1.645 -3.118
C 2.563 1.549 -1.412
C 2.691 0.139 -0.859
C 1.767 -0.861 -1.555
C 0.296 -0.626 -1.228
C 0.046 -0.645 0.283
C -1.407 -0.432 0.622
C -2.066 0.745 0.262
C -3.402 0.951 0.579
C -4.095 -0.037 1.267
Cl -5.761 0.212 1.669
C -3.469 -1.217 1.638
C -2.130 -1.404 1.312
C 0.947 0.379 0.983
C 2.418 0.142 0.649
H 1.540 1.915 -1.396
H 3.191 2.241 -0.858
H 3.727 -0.171 -1.022
H 2.047 -1.866 -1.229
H 1.925 -0.823 -2.634
H -0.319 -1.388 -1.709
H -0.032 0.334 -1.637
H 0.330 -1.636 0.652
H -1.535 1.520 -0.274
H -3.906 1.865 0.300
H -4.021 -1.975 2.175
H -1.640 -2.325 1.601
H 0.795 0.322 2.061
H 0.647 1.386 0.681
H 3.042 0.890 1.143
H 2.716 -0.830 1.050